## Bond dissociation enthalpies (calculated, isolated molecules, 298.15 K, ±2 kJ/mol)

### CC1COC(P(=O)(O)O)C1

| bond | radicals formed | bond dissociation enthalpy (kJ/mol) |
| --- | --- | --- |
| C-C | methyl radical ([CH3]) + O=P(O)(O)C1C[CH]CO1 | 374.0 |
| C-P | CC1C[CH]OC1 + O=[P](O)O | 354.1 |
| O-P | CC1COC([P](=O)O)C1 + hydroxyl radical ([OH]) | 507.0 |
| C-H | [CH2]C1COC(P(=O)(O)O)C1 + hydrogen atom ([H]) | 424.7 |
| C-H | C[C]1COC(P(=O)(O)O)C1 + hydrogen atom ([H]) | 406.2 |
| C-H | CC1[CH]OC(P(=O)(O)O)C1 + hydrogen atom ([H]) | 398.6 |
| C-H | CC1CO[C](P(=O)(O)O)C1 + hydrogen atom ([H]) | 381.8 |
| O-H | CC1COC(P([O])(=O)O)C1 + hydrogen atom ([H]) | 483.7 |
| C-H | CC1[CH]C(P(=O)(O)O)OC1 + hydrogen atom ([H]) | 415.0 |

### CC1COC(S)C1

| bond | radicals formed | bond dissociation enthalpy (kJ/mol) |
| --- | --- | --- |
| C-C | methyl radical ([CH3]) + SC1C[CH]CO1 | 367.4 |
| C-S | CC1C[CH]OC1 + sulfanyl radical ([SH]) | 298.2 |
| C-H | [CH2]C1COC(S)C1 + hydrogen atom ([H]) | 424.1 |
| C-H | C[C]1COC(S)C1 + hydrogen atom ([H]) | 402.3 |
| C-H | CC1[CH]OC(S)C1 + hydrogen atom ([H]) | 397.8 |
| C-H | CC1CO[C](S)C1 + hydrogen atom ([H]) | 384.8 |
| S-H | CC1COC([S])C1 + hydrogen atom ([H]) | 367.0 |
| C-H | CC1[CH]C(S)OC1 + hydrogen atom ([H]) | 408.2 |

### CC1COC(c2ccccc2)C1

| bond | radicals formed | bond dissociation enthalpy (kJ/mol) |
| --- | --- | --- |
| C-C | methyl radical ([CH3]) + [CH]1COC(c2ccccc2)C1 | 368.1 |
| C-C | CC1C[CH]OC1 + phenyl radical ([c]1ccccc1) | 410.2 |
| C-H | [CH2]C1COC(c2ccccc2)C1 + hydrogen atom ([H]) | 423.9 |
| C-H | C[C]1COC(c2ccccc2)C1 + hydrogen atom ([H]) | 403.5 |
| C-H | CC1[CH]OC(c2ccccc2)C1 + hydrogen atom ([H]) | 392.5 |
| C-H | CC1CO[C](c2ccccc2)C1 + hydrogen atom ([H]) | 336.7 |
| C-H | CC1COC(c2[c]cccc2)C1 + hydrogen atom ([H]) | 469.7 |
| C-H | CC1COC(c2c[c]ccc2)C1 + hydrogen atom ([H]) | 470.0 |
| C-H | CC1COC(c2cc[c]cc2)C1 + hydrogen atom ([H]) | 472.4 |
| C-H | CC1[CH]C(c2ccccc2)OC1 + hydrogen atom ([H]) | 414.0 |

### CCC1CC(C(=O)O)CO1

| bond | radicals formed | bond dissociation enthalpy (kJ/mol) |
| --- | --- | --- |
| C-C | methyl radical ([CH3]) + [CH2]C1CC(C(=O)O)CO1 | 380.4 |
| C-C | ethyl radical ([CH2]C) + O=C(O)C1C[CH]OC1 | 361.3 |
| C-C | CCC1C[CH]CO1 + O=[C]O | 378.5 |
| C-O | CCC1CC([C]=O)CO1 + hydroxyl radical ([OH]) | 458.7 |
| C-H | [CH2]CC1CC(C(=O)O)CO1 + hydrogen atom ([H]) | 427.1 |
| C-H | C[CH]C1CC(C(=O)O)CO1 + hydrogen atom ([H]) | 417.7 |
| C-H | CC[C]1CC(C(=O)O)CO1 + hydrogen atom ([H]) | 392.8 |
| C-H | CCC1[CH]C(C(=O)O)CO1 + hydrogen atom ([H]) | 418.2 |
| C-H | CCC1C[C](C(=O)O)CO1 + hydrogen atom ([H]) | 378.5 |
| O-H | CCC1CC(C([O])=O)CO1 + hydrogen atom ([H]) | 459.1 |
| C-H | CCC1CC(C(=O)O)[CH]O1 + hydrogen atom ([H]) | 393.0 |